Isomers of C8H16O2S, calculated (isolated molecules, 298.15 K, from a machine-learned potential, ±2 kJ/mol)

isomer	relative enthalpy (kJ/mol)
COC(CS)(OC)C1CCC1	137
C=CCCCCCS(C)(=O)=O	62
CCO[C@H]1CCS[C@@H](CO)C1	19
OCC[C@H]1CSC[C@@H](CO)C1	0